Bonds broken and formed, calculated (isolated molecules, 298.15 K, bond dissociation enthalpies in kJ/mol, from a machine-learned potential, ±2 kJ/mol)

O=[N+]([O-])C1CCCC1Br + O → O=[N+]([O-])C1CCCC1O + Br
Broken: C-Br in O=[N+]([O-])C1CCCC1Br 280, O-H in O 496
Formed: C-O in O=[N+]([O-])C1CCCC1O 390, Br-H in Br 365
ΔH = 776 - 755 = 21 kJ/mol